**Isomers (computed, gas phase, 298.15 K)**

C11H11NO4 (±0.7 kcal/mol)

isomer                              enthalpy above the lowest of these (kcal/mol)
CC(=O)CNC(=O)c1cccc(C(=O)O)c1       0.0
CC(=O)c1cccc(C(=O)NCC(=O)O)c1       1.1
CC(=O)OCNC(=O)c1cccc(C=O)c1         11.3
COC(=O)CNC(=O)c1cccc(C=O)c1         17.0
COC(=O)c1cccc(C(=O)NCC=O)c1         17.8
CC(=O)Nc1cccc(C(=O)OCC=O)c1         18.0
CC(=O)Oc1cccc(C(=O)NCC=O)c1         18.3
O=C(OC[N+](=O)[O-])c1cccc(C2CC2)c1  101.2

C8H11NO3 (±0.2 kcal/mol)

isomer                         enthalpy above the lowest of these (kcal/mol)
C=CC[C@@H](O)/C=C/C(=O)C(N)=O  0.0
C=CC[C@@H](O)/C=C\C(=O)C(N)=O  0.9